Reaction enthalpies from bond strengths, computed (gas phase, 298.15 K, bond dissociation enthalpies in kcal/mol, ±0.5 kcal/mol)

N#CCN=CCC(=O)O + S (hydrogen sulfide) → O=C(O)CC=NCS + C#N (hydrogen cyanide): ΔH 7.4 kcal/mol
  broken: C-C in N#CCN=CCC(=O)O 105.6, S-H in S (hydrogen sulfide) 90.9
  formed: C-S in O=C(O)CC=NCS 62.8, C-H in C#N (hydrogen cyanide) 126.3